Geometry, computed (gas phase, Å, at the energy minimum)

NCCOB(O)O, C2H8BNO3

Rotational constants (GHz): 5.753, 1.338, 1.168

15
C2H8BNO3
N 2.189 -0.526 0.484
C 1.626 0.747 0.048
C 0.148 0.771 0.339
O -0.471 -0.249 -0.447
B -1.799 -0.499 -0.291
O -2.403 -1.471 -1.039
O -2.536 0.218 0.606
H 1.739 -1.276 -0.024
H 3.174 -0.573 0.264
H 2.098 1.550 0.615
H 1.776 0.956 -1.017
H -0.279 1.740 0.081
H -0.030 0.575 1.396
H -1.783 -1.899 -1.631
H -3.450 -0.065 0.616

Nc1ccc(COB(O)O)cc1, C7H10BNO3

Rotational constants (GHz): 2.120, 0.455, 0.428

22
C7H10BNO3
N -2.331 -1.889 2.500
C -1.617 -1.308 1.449
C -0.257 -1.573 1.281
C 0.434 -1.044 0.200
C -0.208 -0.242 -0.741
C 0.546 0.358 -1.888
O 0.983 1.691 -1.593
B 2.192 1.903 -1.012
O 2.573 3.176 -0.686
O 3.047 0.865 -0.759
C -1.567 0.016 -0.569
C -2.267 -0.507 0.508
H -3.153 -1.377 2.772
H -1.767 -2.125 3.299
H 0.256 -2.202 1.998
H 1.491 -1.248 0.087
H 1.405 -0.260 -2.145
H -0.098 0.444 -2.762
H 1.889 3.810 -0.902
H 3.861 1.178 -0.364
H -2.086 0.637 -1.289
H -3.325 -0.304 0.619

OB(O)OCBr, CH4BBrO3

Rotational constants (GHz): 5.674, 1.014, 0.980

10
CH4BBrO3
O 0.050 1.325 0.841
B -0.243 0.788 -0.372
O -0.842 1.532 -1.340
O 0.088 -0.519 -0.641
C 0.613 -1.319 0.359
Br -0.801 -2.193 1.390
H -0.229 2.238 0.907
H -1.006 1.029 -2.138
H 1.179 -2.124 -0.091
H 1.191 -0.758 1.085